Vibrations (computed, isolated molecules, harmonic):

CC(=O)CC(C)(C)C(=O)O, C7H12O3

Harmonic vibrations (cm^-1): 30, 62, 99, 121, 160, 216, 237, 267, 276, 315, 326, 354, 395, 461, 522, 571, 599, 634, 753, 785, 825, 848, 921, 964, 974, 994, 1034, 1054, 1158, 1172, 1194, 1228, 1284, 1303, 1378, 1390, 1401, 1403, 1426, 1444, 1474, 1487, 1494, 1499, 1510, 1528, 1776, 1802, 3033, 3036, 3044, 3045, 3080, 3116, 3116, 3122, 3125, 3156, 3164, 3771
Zero-point energy: 115.7 kcal/mol
Entropy at 298.15 K (vibrations below 60 cm^-1 counted as 60): 437.7 J/(mol K)
Rotational constants (GHz): 1.913, 1.027, 0.926

CC(=O)CC(C)(C)C(C)(C)C, C10H20O

Harmonic vibrations (cm^-1): 55, 88, 126, 134, 168, 229, 243, 263, 271, 281, 303, 308, 332, 365, 377, 387, 389, 403, 463, 468, 476, 540, 589, 695, 796, 837, 886, 925, 946, 951, 955, 962, 965, 992, 1021, 1032, 1058, 1065, 1145, 1183, 1216, 1228, 1257, 1273, 1279, 1304, 1345, 1392, 1400, 1404, 1409, 1420, 1437, 1470, 1480, 1484, 1489, 1491, 1496, 1498, 1506, 1513, 1518, 1522, 1527, 1530, 1764, 3032, 3033, 3035, 3039, 3042, 3045, 3053, 3100, 3102, 3105, 3109, 3110, 3114, 3115, 3118, 3120, 3122, 3125, 3134, 3162
Zero-point energy: 177.5 kcal/mol
Entropy at 298.15 K (vibrations below 60 cm^-1 counted as 60): 465.5 J/(mol K)
Rotational constants (GHz): 1.792, 0.701, 0.663

CC(=O)CC(C)(C)N, C6H13NO

Harmonic vibrations (cm^-1): 15, 100, 131, 183, 240, 276, 310, 318, 333, 361, 404, 439, 476, 484, 618, 783, 830, 848, 915, 942, 954, 984, 985, 1024, 1039, 1123, 1186, 1197, 1284, 1305, 1332, 1391, 1399, 1415, 1418, 1441, 1474, 1486, 1491, 1495, 1508, 1521, 1650, 1770, 3022, 3027, 3032, 3046, 3065, 3096, 3106, 3116, 3122, 3135, 3164, 3488, 3576
Zero-point energy: 117.0 kcal/mol
Entropy at 298.15 K (vibrations below 60 cm^-1 counted as 60): 399.5 J/(mol K)
Rotational constants (GHz): 3.439, 1.314, 1.209